Calculated bonds broken and formed (gas phase, 298.15 K, bond dissociation enthalpies in kJ/mol, ±3 kJ/mol):

c1ccc(CCCCc2ccccc2)cc1 + chloromethane (CCl) → methane (C) + ClC(CCCc1ccccc1)c1ccccc1
Broken: H-C in c1ccc(CCCCc2ccccc2)cc1 368.6, C-Cl in chloromethane (CCl) 349.7
Formed: H-C in methane (C) 438.0, C-Cl in ClC(CCCc1ccccc1)c1ccccc1 307.5
ΔH = 718.3 - 745.5 = -27.2 kJ/mol